Conformers of O=C(O)[C@H]1CC[C@@H](O)CC1 (calculated, gas phase, atoms numbered as in the SMILES, hydrogens last, machine-learned potential, ±0.4 kJ/mol)

| conformer | shape | relative energy (kJ/mol) |
| --- | --- | --- |
| 1 | O1-C2-O3-H11 0°; O1-C2-C4-C5 -132°; C6-C7-O8-H18 173°; C2 on C4 axial; O8 on C7 equatorial | 0.0 |
| 2 | O1-C2-O3-H11 0°; O1-C2-C4-C5 -10°; C6-C7-O8-H18 -180°; C2 on C4 equatorial; O8 on C7 axial | 0.1 |
| 3 | O1-C2-O3-H11 0°; O1-C2-C4-C5 4°; C6-C7-O8-H18 54°; C2 on C4 axial; O8 on C7 equatorial | 0.1 |
| 4 | O1-C2-O3-H11 0°; O1-C2-C4-C5 127°; C6-C7-O8-H18 -59°; C2 on C4 equatorial; O8 on C7 axial | 2.1 |
| 5 | O1-C2-O3-H11 1°; O1-C2-C4-C5 -95°; C6-C7-O8-H18 53°; hydrogen bond O8-H···O1 1.97 Å | 15.5 |